Calculated reaction energies (isolated molecules, 298.15 K, machine-learned potential, ±3 kJ/mol)

reaction	type	ΔH (kJ/mol)	Gibbs energy of reaction (kJ/mol)
CP(C)C1=CCC1 + O (water) = CP(C)C1(O)CCC1	addition of water to the C=C bond	-56.8	-6.5
CP(C)C1=CCC1 + ClCl (chlorine) = CP(C)C1=CC(Cl)C1 + Cl (hydrogen chloride)	chlorination of a saturated carbon	-131.4	-129.9
CP(C)C1=CCC1 + O (water) = CP(C)C1CCC1O	addition of water to the C=C bond	-58.1	-7.6
CP(C)C1=CCC1 + BrBr (bromine) = CP(C)C1(Br)CCC1Br	addition of bromine to the C=C bond	-141.6	-89.6
CP(C)C1=CCC1 + Cl (hydrogen chloride) = CP(C)C1CCC1Cl	addition of hydrogen chloride to the C=C bond	-78.0	-31.7
CP(C)C1=CCC1 + [H][H] (hydrogen) = CP(C)C1CCC1 (dimethylphosphinocyclobutane)	hydrogenation of the C=C bond	-125.4	-87.9
CP(C)C1=CCC1 + Cl (hydrogen chloride) = CP(C)C1(Cl)CCC1	addition of hydrogen chloride to the C=C bond	-81.9	-33.0
CP(C)C1=CCC1 + Br (hydrogen bromide) = CP(C)C1(Br)CCC1	addition of hydrogen bromide to the C=C bond	-90.2	-41.2
O=C(O)CC1CCC(CCl)C1 + O (water) = O=C(O)CC1CCC(CO)C1 + Cl (hydrogen chloride)	exchange of chlorine for hydroxyl	30.1	29.8
O=C(O)CC1CCC(CCl)C1 + CN (methylamine) = CNC(=O)CC1CCC(CCl)C1 + O (water)	condensation of the acid with methylamine	-25.9	-23.8
O=C(O)CC1CCC(CCl)C1 + CO (methanol) = COC(=O)CC1CCC(CCl)C1 + O (water)	esterification with methanol	-20.2	-14.5
O=C(O)CC1CCC(CCl)C1 + ClCl (chlorine) = O=C(O)CC1(Cl)CCC(CCl)C1 + Cl (hydrogen chloride)	chlorination of a saturated carbon	-134.3	-129.9
O=C(O)CC1CCC(CCl)C1 + ClCl (chlorine) = O=C(O)CC1CCC(C(Cl)Cl)C1 + Cl (hydrogen chloride)	chlorination of a saturated carbon	-116.4	-112.7
O=C(O)CC1CCC(CCl)C1 = C=C1CCC(CC(=O)O)C1 + Cl (hydrogen chloride)	loss of hydrogen chloride	55.3	9.4
O=C(O)CC1CCC(CCl)C1 + C (methane) = CC(=O)O (acetic acid) + CC1CCC(CCl)C1	exchange of groups with methane	12.3	1.1
O=C(O)CC1CCC(CCl)C1 = CC1CCC(CCl)C1 + O=C=O (carbon dioxide)	loss of carbon dioxide	-25.7	-70.4
C(#Cc1cocn1)c1cccnc1 + ClCl (chlorine) = Clc1ncccc1C#Cc1cocn1 + Cl (hydrogen chloride)	chlorination of the aromatic ring	-125.8	-122.6
C(#Cc1cocn1)c1cccnc1 + O[N+](=O)[O-] (nitric acid) = O=[N+]([O-])c1cncc(C#Cc2cocn2)c1 + O (water)	nitration of the aromatic ring with nitric acid	-114.5	-107.8
C(#Cc1cocn1)c1cccnc1 + O[N+](=O)[O-] (nitric acid) = O=[N+]([O-])c1ccc(C#Cc2cocn2)cn1 + O (water)	nitration of the aromatic ring with nitric acid	-117.9	-110.9
C(#Cc1cocn1)c1cccnc1 + ClCl (chlorine) = Clc1ccncc1C#Cc1cocn1 + Cl (hydrogen chloride)	chlorination of the aromatic ring	-119.5	-116.4
C(#Cc1cocn1)c1cccnc1 + C (methane) = C#Cc1cccnc1 (3-ethynylpyridine) + Cc1cocn1	exchange of groups with methane	23.0	15.0
C(#Cc1cocn1)c1cccnc1 + C (methane) = C#Cc1cocn1 + Cc1cccnc1 (3-methylpyridine)	exchange of groups with methane	34.9	25.1
C(#Cc1cocn1)c1cccnc1 + [H][H] (hydrogen) = C(=Cc1cocn1)c1cccnc1	hydrogenation of the C#C bond to C=C	-181.7	-142.9
ONc1ncns1 + ClCl (chlorine) = ONc1nc(Cl)ns1 + Cl (hydrogen chloride)	chlorination of the aromatic ring	-115.6	-113.4
ONc1ncns1 + O[N+](=O)[O-] (nitric acid) = O=[N+]([O-])c1nsc(NO)n1 + O (water)	nitration of the aromatic ring with nitric acid	-91.2	-86.0